Calculated acidities of CCC(N)CC(F)(F)F (gas phase, 298.15 K, machine-learned potential, ±2 kJ/mol)

ion formed: atom | deprotonation enthalpy (kJ/mol)
CCC([NH-])CC(F)(F)F: N | 1614.0